## Calculated heats of reaction (isolated molecules, 298.15 K, from a machine-learned potential, ±0.6 kcal/mol)

| reaction | type | reaction enthalpy (kcal/mol) | ΔG (kcal/mol) | log10 K |
| --- | --- | --- | --- | --- |
| CC#CCOCBr + Cl (hydrogen chloride) = CC#CCOCCl + Br (hydrogen bromide) | exchange of bromine for chlorine | 1.8 | 1.7 | -1.2 |
| CC#CCOCBr + ClCl (chlorine) = CC#CC(Cl)OCBr + Cl (hydrogen chloride) | chlorination of a saturated carbon | -28.4 | -27.9 | 20.4 |
| CC#CCOCBr + [H][H] (hydrogen) = CC=CCOCBr | hydrogenation of the C#C bond to C=C | -39.6 | -29.9 | 21.9 |
| CC#CCOCBr + ClCl (chlorine) = CC#CCOC(Cl)Br + Cl (hydrogen chloride) | chlorination of a saturated carbon | -26.4 | -25.9 | 19.0 |
| Nc1ccccn1 (2-aminopyridine) + ClCl (chlorine) = Nc1ncccc1Cl + Cl (hydrogen chloride) | chlorination of the aromatic ring | -29.8 | -29.3 | 21.5 |
| Nc1ccccn1 (2-aminopyridine) + O[N+](=O)[O-] (nitric acid) = Nc1ncccc1[N+](=O)[O-] + O (water) | nitration of the aromatic ring with nitric acid | -31.5 | -30.4 | 22.3 |
| Nc1ccccn1 (2-aminopyridine) + ClCl (chlorine) = Nc1ccc(Cl)cn1 + Cl (hydrogen chloride) | chlorination of the aromatic ring | -28.2 | -27.8 | 20.3 |
| Nc1ccccn1 (2-aminopyridine) + O[N+](=O)[O-] (nitric acid) = Nc1cc([N+](=O)[O-])ccn1 + O (water) | nitration of the aromatic ring with nitric acid | -29.0 | -27.8 | 20.4 |